## Computed isomers (gas phase, 298.15 K)

### C4H7NO2S (±0.18 kcal/mol)

isomer: enthalpy above the lowest of these (kcal/mol)
CC(=O)/C(CS)=N/O: 0.0
CC(=O)/C(CS)=N\O: 3.9

### C5H4BrNO2 (±0.4 kcal/mol)

N#C[C@@H]1C(=O)OC[C@H]1Br: 0.0
N#CC(=O)CCC(=O)Br: 5.4
N#CCOC(=O)/C=C/Br: 14.8
Brc1cc([C@@H]2CO2)on1: 61.1

### C15H18O2S (±0.8 kcal/mol)

Cc1cccc(OC(=O)[C@@H]2CCS[C@@H]3CC[C@@H]32)c1: 0.0
COC(Cc1cccs1)(OC)c1ccc(C)cc1: 8.9

### C8H9F3O2S (±0.2 kcal/mol)

C=C[C@@H](OC(F)(F)F)S/C=C\[C@H]1CO1: 0.0
C=C[C@@H](OC(F)(F)F)S/C=C\[C@@H]1CO1: 0.1
C=C[C@@H](OC(F)(F)F)S/C=C/[C@@H]1CO1: 0.3
C=C[C@@H](OC(F)(F)F)S/C=C/[C@H]1CO1: 0.5

### C13H20FN2PS (±0.3 kcal/mol)

CP(C)[C@@H]1c2ncc(C(C)(C)C)cc2S[C@@]1(N)F: 0.0
CP(C)[C@@H]1c2ncc(C(C)(C)C)cc2S[C@]1(N)F: 0.1

### C13H19NO (±0.2 kcal/mol)

C=C[C@@H](N/C=C\c1ccco1)C(C)(C)C: 0.0
C=C[C@@H](N/C=C/c1ccco1)C(C)(C)C: 2.5

### C9H13NOS (±0.2 kcal/mol)

C[S@@](=O)[C@H]1C=CCC[C@@H]1CC#N: 0.0
C[S@@](=O)[C@@H]1C=CCC[C@H]1CC#N: 0.4
C[S@@](=O)[C@H]1C=CCC[C@H]1CC#N: 0.7
C[S@@](=O)[C@@H]1C=CCC[C@@H]1CC#N: 1.0

### C7H10O2 (±0.19 kcal/mol)

C=C/C=C(/C=O)CCO: 0.0
C=C/C=C(\C=O)CCO: 2.9